Computed isomers (gas phase, 298.15 K):

C8H8FN (±0.2 kcal/mol)

| isomer | relative enthalpy (kcal/mol) |
| --- | --- |
| F[C@@H]1N[C@H]1c1ccccc1 | 0.0 |
| F[C@@H]1N[C@@H]1c1ccccc1 | 0.5 |

C13H19NO6 (±0.9 kcal/mol)

| isomer | relative enthalpy (kcal/mol) |
| --- | --- |
| COC(=O)[C@@H]1C[C@H](C(N)=O)[C@@H](C(C)=O)[C@@](C)(C(=O)O)C1 | 0.0 |
| CCOc1c(O)c(O)cc(C(N)=O)c1CCO[C@@H](C)O | 36.9 |

C4H7ClO (±0.3 kcal/mol)

| isomer | relative enthalpy (kcal/mol) |
| --- | --- |
| CC(=O)[C@@H](C)Cl | 0.0 |
| C[C@@H](Cl)CC=O | 4.6 |
| C=CC[C@@H](O)Cl | 13.7 |
| C[C@@H](Cl)[C@@H]1CO1 | 26.9 |

C12H12N2O3 (±0.7 kcal/mol)

| isomer | relative enthalpy (kcal/mol) |
| --- | --- |
| CC(=O)O[C@@H](Cc1ccc(C#N)cc1)C(N)=O | 0.0 |
| CN(Cc1ccc(C#N)cc1)C(=O)CC(=O)O | 7.3 |
| CC(=O)N[C@@H](O)C(=O)Cc1ccc(C#N)cc1 | 12.4 |
| NC(=O)C1=CCC[C@@H]1c1ccc([N+](=O)[O-])cc1 | 74.8 |
| CC(=O)N/C=C/C=C/c1ccc([N+](=O)[O-])cc1 | 86.0 |
| N[C@@H](Cc1ccc([N+](=O)[O-])cc1)c1ccco1 | 94.1 |
| NC(=O)/C=C(/c1ccc([N+](=O)[O-])cc1)C1CC1 | 98.0 |
| C=C(C)[C@@](O)(C#N)Cc1ccc([N+](=O)[O-])cc1 | 100.6 |
| CC(=O)C/N=C/C=C/c1ccc([N+](=O)[O-])cc1 | 103.0 |
| N#C[C@@](O)(Cc1ccc([N+](=O)[O-])cc1)C1CC1 | 107.0 |
| CC(=O)NC=C=CCc1ccc([N+](=O)[O-])cc1 | 108.0 |
| N#C[C@@](O)(CC1CC1)c1ccc([N+](=O)[O-])cc1 | 109.8 |

C13H18F2NOPS (±0.3 kcal/mol)

| isomer | relative enthalpy (kcal/mol) |
| --- | --- |
| CS/C=C(\c1ncc(CF)c(F)c1CCO)P(C)C | 0.0 |
| CS/C=C(/c1ncc(CF)c(F)c1CCO)P(C)C | 1.5 |

C9H17N (±0.5 kcal/mol)

| isomer | relative enthalpy (kcal/mol) |
| --- | --- |
| C[C@@H](C#N)CCC(C)(C)C | 0.0 |
| CC(C)(C)C(C)(C)CC#N | 1.7 |
| C=C[C@@H]1CCC[C@H](CC)N1 | 14.3 |
| C=CC/C(CC(C)C)=N\C | 27.3 |
| C=C[C@@H]1CC[C@H](N(C)C)C1 | 27.7 |
| C=C[C@@H](N/C=C\C)C(C)C | 30.2 |
| CC(C)(C)/C(=C/N)C1CC1 | 32.2 |
| C=C(C)[C@@H]1N[C@H]1C(C)(C)C | 33.3 |
| C=CCC[C@@H](CN)CC=C | 34.4 |
| CC(C)[C@@H]1C=C(N(C)C)C1 | 38.6 |
| C#CC[C@@H](N)CC(C)(C)C | 39.1 |
| C#CCC[C@@H](CN)C(C)C | 43.9 |

C7H16N2O (±0.2 kcal/mol)

| isomer | relative enthalpy (kcal/mol) |
| --- | --- |
| CN(C)[C@@H](CN)C[C@@H]1CO1 | 0.0 |
| CN(C)[C@@H](CN)C[C@H]1CO1 | 0.3 |

C13H12N6O4 (±0.3 kcal/mol)

| isomer | relative enthalpy (kcal/mol) |
| --- | --- |
| C#Cc1oc(CO)nc1/C=C\N(C(=O)CC(N)=O)c1nc[nH]n1 | 0.0 |
| C#Cc1oc(CO)nc1/C=C/N(C(=O)CC(N)=O)c1nc[nH]n1 | 1.4 |